## Enthalpies of homolysis of CC(=O)NCC(N)CN(C)C, calculated (gas phase, 298.15 K, machine-learned potential, ±0.02 eV)

bond	radicals formed	enthalpy of homolysis (eV)
C-C	CC(=O)NC[CH]N + [CH2]N(C)C	3.229
C-C	[CH2]NC(C)=O + CN(C)C[CH]N	3.324
C-N	C[N]CC(N)CNC(C)=O + methyl radical, [CH3]	3.335
C-N	[CH2]C(N)CNC(C)=O + C[N]C	3.482
C-N	CC(=O)NC[CH]CN(C)C + amino radical, [NH2]	3.746
C-C	methyl radical, [CH3] + CN(C)CC(N)CN[C]=O	3.825
C-H	CC(=O)NC[C](N)CN(C)C + hydrogen atom, [H]	3.889
C-H	CC(=O)N[CH]C(N)CN(C)C + hydrogen atom, [H]	4.002
C-H	CC(=O)NCC(N)[CH]N(C)C + hydrogen atom, [H]	4.018
C-H	[CH2]N(C)CC(N)CNC(C)=O + hydrogen atom, [H]	4.036
C-N	acetyl radical, C[C]=O + CN(C)CC(N)C[NH]	4.206
C-N	CC([NH])=O + [CH2]C(N)CN(C)C	4.222
C-H	[CH2]C(=O)NCC(N)CN(C)C + hydrogen atom, [H]	4.268
N-H	CC(=O)NCC([NH])CN(C)C + hydrogen atom, [H]	4.334
N-H	CC(=O)[N]CC(N)CN(C)C + hydrogen atom, [H]	4.704